# Bonds broken and formed (computed, gas phase, 298.15 K, bond dissociation enthalpies in kcal/mol, ±0.5 kcal/mol)

CCCC(O)CCN + N -> CCCN + NCCCO; broken C-C in CCCC(O)CCN 84.7, N-H in N 107.2; formed C-N in CCCN 85.4, C-H in NCCCO 92.9; ΔH 191.9 - 178.3 = 13.6 kcal/mol

CN(C)CC(O)CBr + N -> CN(C)N + CC(O)CBr; broken N-C in CN(C)CC(O)CBr 81.3, N-H in N 107.2; formed N-N in CN(C)N 62.4, C-H in CC(O)CBr 102.7; ΔH 188.5 - 165.1 = 23.4 kcal/mol